Calculated conformers (gas phase, atoms numbered as in the SMILES, hydrogens last, from a machine-learned potential, ±0.4 kJ/mol):

O=C(O)c1coc(C(=O)O)n1

conformer: shape | relative energy (kJ/mol)
1: O1-C2-O3-H12 0°; O1-C2-C4-C5 0°; O6-C7-C8-O9 0°; C7-C8-O10-H14 0°; hydrogen bond O10-H···N11 2.18 Å | 0.00
2: O1-C2-O3-H12 -180°; O1-C2-C4-C5 0°; O6-C7-C8-O9 179°; C7-C8-O10-H14 180°; hydrogen bond O3-H···N11 2.16 Å | 3.82
3: O1-C2-O3-H12 0°; O1-C2-C4-C5 0°; O6-C7-C8-O9 0°; C7-C8-O10-H14 180° | 3.91
4: O1-C2-O3-H12 180°; O1-C2-C4-C5 0°; O6-C7-C8-O9 0°; C7-C8-O10-H14 0°; hydrogen bond O3-H···N11 2.20 Å; hydrogen bond O10-H···N11 2.22 Å | 5.76
5: O1-C2-O3-H12 0°; O1-C2-C4-C5 180°; O6-C7-C8-O9 0°; C7-C8-O10-H14 -180° | 5.85

Cc1nc(N[C@@H](Br)[C@]2(C)C[C@@H]2[N+](=O)[O-])ncc1N

1: N3-C4-N5-C6 21°; C4-N5-C6-Br7 73°; N5-C6-C8-C9 -54°; C10-C11-N12-O13 165°; C16-C17-N18-H31 -149° | 0.00
2: N3-C4-N5-C6 20°; C4-N5-C6-Br7 75°; N5-C6-C8-C9 -54°; C10-C11-N12-O13 -14°; C16-C17-N18-H31 -149° | 0.03
3: N3-C4-N5-C6 -160°; C4-N5-C6-Br7 72°; N5-C6-C8-C9 -54°; C10-C11-N12-O13 -15°; C16-C17-N18-H31 -147° | 1.06
4: N3-C4-N5-C6 20°; C4-N5-C6-Br7 76°; N5-C6-C8-C9 154°; C10-C11-N12-O13 -21°; C16-C17-N18-H31 147°; hydrogen bond N5-H···O13 1.99 Å | 5.37
5: N3-C4-N5-C6 -162°; C4-N5-C6-Br7 157°; N5-C6-C8-C9 -38°; C10-C11-N12-O13 156°; C16-C17-N18-H31 -145° | 12.37

Cc1nc(N[C@@H](Br)[C@]2(C)C[C@H]2[N+](=O)[O-])ncc1N

1: N3-C4-N5-C6 23°; C4-N5-C6-Br7 73°; N5-C6-C8-C9 -52°; C10-C11-N12-O13 -169°; C16-C17-N18-H31 21° | 0.00
2: N3-C4-N5-C6 22°; C4-N5-C6-Br7 70°; N5-C6-C8-C9 66°; C10-C11-N12-O13 -175°; C16-C17-N18-H31 21° | 4.46
3: N3-C4-N5-C6 -159°; C4-N5-C6-Br7 72°; N5-C6-C8-C9 66°; C10-C11-N12-O13 -176°; C16-C17-N18-H31 -146° | 4.69
4: N3-C4-N5-C6 -23°; C4-N5-C6-Br7 165°; N5-C6-C8-C9 -47°; C10-C11-N12-O13 12°; C16-C17-N18-H31 -19° | 11.18

CN1CCC(C(C)(C)C)CC1

1: C4-C5-C6-C7 58°; C1 on N2 equatorial; C6 on C5 equatorial | 0.00
2: C4-C5-C6-C7 -54°; C1 on N2 equatorial; C6 on C5 axial | 22.31
3: C4-C5-C6-C7 -175° | 24.79
4: C4-C5-C6-C7 -71° | 32.89

CC(=O)OCC(=O)OP(=O)(O)O

1: C1-C2-O4-C5 -175°; C2-O4-C5-C6 60°; O4-C5-C6-O7 -166°; C5-C6-O8-P9 -149°; C6-O8-P9-O10 179°; hydrogen bond O11-H···O7 2.09 Å; hydrogen bond O12-H···O3 1.99 Å | 0.00
2: C1-C2-O4-C5 -177°; C2-O4-C5-C6 72°; O4-C5-C6-O7 8°; C5-C6-O8-P9 -169°; C6-O8-P9-O10 79°; hydrogen bond O12-H···O7 2.04 Å | 4.52
3: C1-C2-O4-C5 -176°; C2-O4-C5-C6 72°; O4-C5-C6-O7 7°; C5-C6-O8-P9 174°; C6-O8-P9-O10 168°; hydrogen bond O11-H···O7 1.92 Å | 4.92
4: C1-C2-O4-C5 -177°; C2-O4-C5-C6 72°; O4-C5-C6-O7 5°; C5-C6-O8-P9 -172°; C6-O8-P9-O10 -169°; hydrogen bond O12-H···O7 1.92 Å | 5.46
5: C1-C2-O4-C5 -177°; C2-O4-C5-C6 70°; O4-C5-C6-O7 12°; C5-C6-O8-P9 -166°; C6-O8-P9-O10 76°; hydrogen bond O11-H···O7 2.06 Å | 9.08

O[C@@H](c1cccnc1)c1cncc2ccccc12

1: H19-O1-C2-C3 -177°; O1-C2-C3-C4 -18°; O1-C2-C9-C10 120° | 0.00
2: H19-O1-C2-C3 -178°; O1-C2-C3-C4 170°; O1-C2-C9-C10 121° | 0.57
3: H19-O1-C2-C3 48°; O1-C2-C3-C4 72°; O1-C2-C9-C10 -13° | 2.51